Enthalpies of isomers of C13H17O2P, calculated (gas phase, 298.15 K, ±0.011 eV)

| isomer | enthalpy above the lowest of these (eV) |
| --- | --- |
| Cc1ccc([C@H]2COC(=O)[C@H]2P(C)C)cc1 | 0.029 |
| Cc1ccc([C@H]2COC(=O)[C@@H]2P(C)C)cc1 | 0.000 |